**Isomers of C13H16N4S3, computed (gas phase, 298.15 K, ±0.3 kcal/mol)**

isomer,enthalpy above the lowest of these (kcal/mol)
C(/CS[C@H]1CCCCCS1)=N/c1cnnc2scnc12,4.8
C(/CS[C@H]1CCCCCS1)=N\c1cnnc2scnc12,0.0